**Electron affinities of radicals (computed, isolated molecules, 298.15 K, ±0.02 eV)**

radical: anion, electron affinity (eV)
- CSN1CCC(C[NH])C1: CSN1CCC(C[NH-])C1, 0.956
- C[N]Cc1nnno1: C[N-]Cc1nnno1, 1.607
- C=CC1[CH]C(=O)N(C2CC2)C1: C=CC1[CH-]C(=O)N(C2CC2)C1, 1.706
- [CH2]C(=O)NCN(C)C(=O)CC(C)(C)C: [CH2-]C(=O)NCN(C)C(=O)CC(C)(C)C, 1.846
- CC(=O)NCN(C)C(=O)[CH]C(C)(C)C: CC(=O)NCN(C)C(=O)[CH-]C(C)(C)C, 1.972
- [O]CCC1=CCCC1: [O-]CCC1=CCCC1, 1.992
- CN(C)[C]1C=CC=CC1=O: CN(C)[c-]1ccccc1=O, 2.004
- [CH2]C(=O)Oc1ccc2cc(O)oc2c1: [CH2-]C(=O)Oc1ccc2cc(O)oc2c1, 2.216
- N#C[C]1CC(C#N)C(=O)O1: N#C[C-]1CC(C#N)C(=O)O1, 2.412
- CC(=O)Oc1ccc2cc([O])oc2c1: CC(=O)Oc1ccc2cc([O-])oc2c1, 2.504
- [CH2]C(=O)Oc1cc(F)on1: [CH2-]C(=O)Oc1cc(F)on1, 2.616
- CC(=O)[N]CN(C)C(=O)CC(C)(C)C: CC(=O)[N-]CN(C)C(=O)CC(C)(C)C, 3.247
- N#C[C]1CC(C#N)OC1=O: N#C[C-]1CC(C#N)OC1=O, 3.387